## Reaction enthalpies from bond strengths (computed, gas phase, 298.15 K, bond dissociation enthalpies in kJ/mol, from a machine-learned potential, ±2 kJ/mol)

C=CCCC(N)CC + Cl → CCl + C=CCCC(C)N; broken C-C in C=CCCC(N)CC 375.4, Cl-H in Cl 431.1; formed C-Cl in CCl 349.7, C-H in C=CCCC(C)N 427.4; ΔH 806.5 - 777.1 = 29.4 kJ/mol

CC(C)(Cl)CC#N + [H][H] → C#N + CC(C)(C)Cl; broken C-C in CC(C)(Cl)CC#N 502.0, H-H in [H][H] 435.4; formed C-H in C#N 528.3, C-H in CC(C)(C)Cl 425.3; ΔH 937.4 - 953.6 = -16.2 kJ/mol

C=CCC(N)CC#N + ClCl → N#CCC(N)CCl + C=CCl; broken C-C in C=CCC(N)CC#N 426.2, Cl-Cl in ClCl 242.0; formed C-Cl in N#CCC(N)CCl 357.2, C-Cl in C=CCl 396.0; ΔH 668.2 - 753.2 = -85.0 kJ/mol